Bond lengths and angles of O=C(N[C@@H]1CCCCN1)[C@H]1CCSC1, calculated (gas phase, atoms numbered as in the SMILES, hydrogens last)

| bond | length (Å) |
| --- | --- |
| O1=C2 | 1.223 |
| C2-N3 | 1.356 |
| N3-C4 | 1.455 |
| C4-C5 | 1.528 |
| C5-C6 | 1.527 |
| C6-C7 | 1.525 |
| C7-C8 | 1.525 |
| C8-N9 | 1.461 |
| C2-C10 | 1.517 |
| C10-C11 | 1.527 |
| C11-C12 | 1.523 |
| C12-S13 | 1.826 |
| S13-C14 | 1.821 |
| N9-C4 | 1.457 |
| C14-C10 | 1.526 |
| N3-H15 | 1.003 |
| C4-H16 | 1.094 |
| C5-H17 | 1.090 |
| C5-H18 | 1.091 |
| C6-H19 | 1.095 |
| C6-H20 | 1.090 |
| C7-H21 | 1.092 |
| C7-H22 | 1.093 |
| C8-H23 | 1.089 |
| C8-H24 | 1.095 |
| N9-H25 | 1.015 |
| C10-H26 | 1.093 |
| C11-H27 | 1.090 |
| C11-H28 | 1.090 |
| C12-H29 | 1.089 |
| C12-H30 | 1.087 |
| C14-H31 | 1.088 |
| C14-H32 | 1.088 |

| angle | value (degrees) |
| --- | --- |
| O1-C2-N3 | 123.1 |
| O1-C2-C10 | 121.4 |
| N3-C2-C10 | 115.5 |
| C2-N3-C4 | 122.7 |
| N3-C4-C5 | 111.8 |
| N3-C4-N9 | 109.9 |
| C5-C4-N9 | 113.9 |
| C4-C5-C6 | 109.8 |
| C5-C6-C7 | 110.6 |
| C6-C7-C8 | 110.1 |
| C7-C8-N9 | 113.5 |
| C8-N9-C4 | 111.1 |
| C2-C10-C11 | 111.5 |
| C2-C10-C14 | 110.8 |